Distorted molecules, calculated positions (Å) and forces (kcal/mol/Å, ±0.2). Atoms in the order of the SMILES, hydrogens last

**FC(F)(F)c1ccc(-c2cccs2)s1**

Energy above the relaxed shape: 73.8 kcal/mol

atom x y z Fx Fy Fz
F1 -2.980 -1.397 3.294 -0.2 0.9 -0.9
C2 -1.722 -1.658 2.932 4.9 -4.7 2.0
F3 -0.939 -1.412 3.990 -0.5 0.5 1.2
F4 -1.636 -2.974 2.694 -1.1 -0.3 0.3
C5 -1.334 -0.849 1.746 4.2 -31.4 35.8
C6 -2.112 0.053 1.080 -66.7 -85.9 139.3
C7 -1.297 0.428 0.188 -184.5 276.3 -233.2
C8 -0.142 0.189 -0.148 193.1 -76.0 -12.6
C9 0.850 0.565 -1.139 -8.5 7.3 -4.2
C10 2.135 0.105 -1.277 -1.1 -2.0 2.9
C11 2.820 0.697 -2.368 -0.2 0.2 0.2
C12 2.046 1.598 -3.042 -1.9 -0.5 1.6
S13 0.483 1.730 -2.356 -1.2 0.6 0.0
S14 0.235 -0.982 1.060 25.7 -34.5 27.5
H15 -3.128 0.273 1.363 2.9 6.4 -9.3
H16 -1.864 1.389 -0.662 34.9 -56.9 49.6
H17 2.571 -0.632 -0.618 0.0 0.3 -0.3
H18 3.838 0.468 -2.640 0.2 -0.3 0.2
H19 2.306 2.191 -3.902 0.0 0.1 -0.2

**O=C(/C=C(\O)CF)CO**

Energy above the relaxed shape: 38.8 kcal/mol

atom x y z Fx Fy Fz
O1 -0.004 1.346 -1.370 55.5 -78.9 78.6
C2 0.734 0.476 -0.555 -115.1 121.9 -112.8
C3 0.053 -0.331 0.346 170.5 -30.4 12.1
C4 -1.200 -0.369 0.469 -167.6 -35.3 56.9
O5 -2.080 0.351 -0.129 -0.1 66.3 -58.9
C6 -2.025 -1.261 1.441 113.0 14.7 23.5
F7 -1.021 -2.051 2.128 -36.5 11.9 -10.3
C8 2.155 0.548 -0.768 14.2 -17.7 -82.9
O9 2.575 1.483 -1.800 11.5 -35.8 46.1
H10 0.716 -0.987 0.926 -16.8 3.0 -0.8
H11 -1.559 1.030 -0.747 -11.0 -31.1 19.5
H12 -2.651 -1.892 0.925 -31.7 -32.1 -25.4
H13 -2.525 -0.658 2.175 -4.9 5.5 4.8
H14 2.544 0.714 0.163 40.2 18.9 52.6
H15 2.449 -0.474 -1.080 4.2 8.7 3.6
H16 1.772 1.881 -2.098 -25.3 10.3 -6.7

**CS(=O)(=O)[C@@H](CC#N)CC=O**

Energy above the relaxed shape: 10.5 kcal/mol

atom x y z Fx Fy Fz
C1 0.533 1.295 -1.840 -19.9 40.4 26.0
S2 -0.775 0.179 -1.560 -22.7 7.8 31.9
O3 -2.019 0.909 -1.480 16.3 -3.9 -0.1
O4 -0.636 -0.880 -2.486 3.0 -24.9 -23.0
C5 -0.529 -0.567 0.099 2.8 24.1 -12.0
C6 0.680 -1.538 0.146 -12.3 55.7 0.7
C7 1.940 -0.812 0.235 76.7 48.4 9.2
N8 2.933 -0.156 0.337 -73.5 -48.3 -8.3
C9 -0.574 0.533 1.179 -11.7 -7.4 -37.2
C10 -0.785 -0.013 2.509 -33.0 -80.6 44.6
O11 -1.003 -1.236 2.743 18.2 78.7 -15.1
H12 1.457 0.798 -1.866 26.4 -15.2 0.7
H13 0.507 2.085 -1.048 2.9 -16.1 -14.9
H14 0.325 1.768 -2.785 -3.3 1.7 -9.1
H15 -1.446 -1.139 0.156 -4.1 -7.9 1.5
H16 0.547 -2.114 1.005 -1.5 -25.9 32.3
H17 0.654 -2.131 -0.712 1.3 -24.1 -30.9
H18 0.356 1.050 1.200 21.9 15.9 0.0
H19 -1.355 1.293 0.937 9.4 -13.5 5.0
H20 -0.822 0.715 3.338 3.3 -4.8 -1.3